Conformers of C=C(/N=N/c1ccc2nonc2c1)c1ccccc1C(F)(F)F, computed (isolated molecules, atoms numbered as in the SMILES, hydrogens last, ±0.1 kcal/mol):

conformer	shape	relative energy (kcal/mol)
1	C1-C2-N3-N4 -180°; N3-N4-C5-C6 2°; C1-C2-C14-C15 93°; C18-C19-C20-F21 -109°	0.00
2	C1-C2-N3-N4 179°; N3-N4-C5-C6 6°; C1-C2-C14-C15 -63°; C18-C19-C20-F21 -76°	0.52
3	C1-C2-N3-N4 -179°; N3-N4-C5-C6 -158°; C1-C2-C14-C15 93°; C18-C19-C20-F21 -109°	1.54
4	C1-C2-N3-N4 -37°; N3-N4-C5-C6 -1°; C1-C2-C14-C15 108°; C18-C19-C20-F21 132°	3.69